Heats of reaction (computed, gas phase, 298.15 K, machine-learned potential, ±0.03 eV):

reaction: type, ΔH (eV), Gibbs energy of reaction (eV)
- O=C1CC(C2CC2)C(=O)O1 + ClCl -> O=C1OC(=O)C(C2CC2)C1Cl + Cl: chlorination of a saturated carbon, -1.046, -1.034
- O=C1CC(C2CC2)C(=O)O1 + ClCl -> O=C1CC(C2CC2Cl)C(=O)O1 + Cl: chlorination of a saturated carbon, -1.210, -1.198
- CSC1CN1C(F)F + ClCl -> FC(F)N1CC1SCCl + Cl: chlorination of a saturated carbon, -1.172, -1.133
- CSC1CN1C(F)F + ClCl -> CSC1C(Cl)N1C(F)F + Cl: chlorination of a saturated carbon, -1.150, -1.131